Enthalpies of isomers (computed, gas phase, 298.15 K)

**C3H6N2O4S (±0.009 eV)**

| isomer | enthalpy above the lowest of these (eV) |
| --- | --- |
| CS(=O)(=O)/C=N\C[N+](=O)[O-] | 0.075 |
| CS(=O)(=O)/C=N/C[N+](=O)[O-] | 0.000 |

**C9H15NO3 (±0.02 eV)**

| isomer | enthalpy above the lowest of these (eV) |
| --- | --- |
| COC(=O)CNC(=O)CC1CCC1 | 0.918 |
| CC(=O)CCNC(=O)CCC(C)=O | 0.000 |
| COC(=O)CC(=O)NCC1CCC1 | 0.887 |
| C[C@@H](CCCO)OC(=O)CCC#N | 0.679 |

**C9H14O (±0.02 eV)**

| isomer | enthalpy above the lowest of these (eV) |
| --- | --- |
| C=C(C)CC=C=CCOC | 1.732 |
| C=C(C=O)/C=C/C(C)(C)C | 0.000 |
| O=C(CC1CC1)CC1CC1 | 0.798 |
| C#CCC/C(O)=C/C(C)C | 1.057 |
| CC(C)(C)CC#C[C@@H]1CO1 | 1.687 |
| CC(C)/C=C/C=C/C=C/O | 0.269 |
| C=CCC1=CCC[C@@H]1CO | 0.130 |
| C=C(C)CC=C=CCCO | 1.193 |

**C8H12O4S (±0.01 eV)**

| isomer | enthalpy above the lowest of these (eV) |
| --- | --- |
| C=CO[C@@H](/C=C/CC(=O)O)[S@](C)=O | 0.027 |
| C=CO[C@@H](/C=C/CC(=O)O)[S@@](C)=O | 0.068 |
| C=CO[C@@H](/C=C\CC(=O)O)[S@](C)=O | 0.000 |
| C=CO[C@@H](/C=C\CC(=O)O)[S@@](C)=O | 0.025 |

**C5H6Cl2 (±0.007 eV)**

| isomer | enthalpy above the lowest of these (eV) |
| --- | --- |
| Cl/C=C(\Cl)C1CC1 | 0.000 |
| Cl/C=C(/Cl)C1CC1 | 0.048 |

**C5H10ClN (±0.007 eV)**

| isomer | enthalpy above the lowest of these (eV) |
| --- | --- |
| CC(C)[C@@H]1N[C@@H]1Cl | 0.022 |
| CC(C)[C@@H]1N[C@H]1Cl | 0.000 |

**C13H9ClN6O4 (±0.015 eV)**

| isomer | enthalpy above the lowest of these (eV) |
| --- | --- |
| O=C(Nc1ccnc2ccccc12)[C@@H](O)O/N=C(\Cl)c1nnon1 | 0.000 |
| O=C(Nc1ccnc2ccccc12)[C@@H](O)O/N=C(/Cl)c1nnon1 | 0.230 |

**C8H10BClO2S (±0.02 eV)**

| isomer | enthalpy above the lowest of these (eV) |
| --- | --- |
| CS(=O)(=O)BCc1ccc(Cl)cc1 | 0.305 |
| CS(=O)(=O)CBc1ccc(Cl)cc1 | 0.000 |